**Calculated isomers (gas phase, 298.15 K, from a machine-learned potential, ±0.01 eV)**

**C9H9ClO2S**

isomer: ΔH relative to the lowest isomer listed (eV)
CS(=O)(=O)/C=C/c1cccc(Cl)c1: 0.000
CS(=O)(=O)/C=C\c1cccc(Cl)c1: 0.192

**C17H25BN2O2S**

CC(C)(C)[C@]1(B(O)O)CCC[C@@H]2Cc3ncsc3C[C@H](C#N)[C@@H]21: 0.000
CC(C)(C)[C@]1(B(O)O)CCC[C@@H]2Cc3ncsc3C[C@H](C#N)[C@H]21: 0.158
CC(C)(C)[C@]1(B(O)O)CCC[C@H]2Cc3ncsc3C[C@H](C#N)[C@H]21: 0.234
CC(C)(C)[C@]1(B(O)O)CCC[C@H]2Cc3ncsc3C[C@@H](C#N)[C@@H]21: 0.271

**C6H9NO**

C=CC/C=C/C(N)=O: 0.000
C=CC/C=C\C(N)=O: 0.073